**Calculated enthalpies of isomers (gas phase, 298.15 K)**

C7H8OS (±1.7 kJ/mol):

isomer	enthalpy above the lowest of these (kJ/mol)
C#C/C=C\S[C@H](O)C=C	302
C#CC[C@H](C=O)/C=C\S	265
SC/C=C/c1ccco1	115
c1cc2c(o1)CSCC2	60
OCc1ccc(S)cc1	27
CSc1ccccc1O	0

C12H15N7O3S (±1.4 kJ/mol):

isomer	enthalpy above the lowest of these (kJ/mol)
NS(=O)(=O)[C@H]1C[C@@H](Nc2ccoc2)C[C@H]1/N=N/c1cnnnc1	3
NS(=O)(=O)[C@H]1C[C@H](Nc2ccoc2)C[C@@H]1/N=N/c1cnnnc1	0

C7H11ClOS (±0.8 kJ/mol):

isomer	enthalpy above the lowest of these (kJ/mol)
C[S@](=O)/C(=C\CCl)C1CC1	5
C[S@](=O)/C(=C/CCl)C1CC1	0

C9H13BO (±2 kJ/mol):

isomer	enthalpy above the lowest of these (kJ/mol)
CCBCOc1ccccc1	61
COCCBc1ccccc1	60
OCCBCc1ccccc1	29
OCCCBc1ccccc1	25
CB(C)COc1ccccc1	0

C4H11NSi (±1.2 kJ/mol):

isomer	enthalpy above the lowest of these (kJ/mol)
NC[C@H]1C[C@@H]1[SiH3]	31
CC/C=N/C[SiH3]	0

C15H18O2 (±1.1 kJ/mol):

isomer	enthalpy above the lowest of these (kJ/mol)
C=C/C=C\CO[C@H](C=C)c1ccc(OC)cc1	11
C=C/C=C/CO[C@H](C=C)c1ccc(OC)cc1	0

C8H9NO (±1.9 kJ/mol):

isomer	enthalpy above the lowest of these (kJ/mol)
C#C[C@H]1CN(C#C)CCO1	435
C#C[C@H]1CC(=O)N(C=C)C1	177
N=CCOc1ccccc1	91
CC(=O)c1cncc(C)c1	0

C9H12ClN3O2 (±3 kJ/mol):

isomer	enthalpy above the lowest of these (kJ/mol)
C[C@H](c1cncnc1)[C@@H](Cl)CO/C=N/O	224
O=C(Oc1nc[nH]n1)[C@H]1CCC[C@H](Cl)C1	0